Bond dissociation enthalpies of COC1(Cl)CCC(C)NC1 (computed, gas phase, 298.15 K, ±0.5 kcal/mol):

bond: radicals formed; bond dissociation enthalpy (kcal/mol)
- C-O: methyl radical ([CH3]) + CC1CCC([O])(Cl)CN1; 76.6
- C-C: COC1(Cl)CC[CH]NC1 + methyl radical ([CH3]); 85.1
- C-Cl: CO[C]1CCC(C)NC1 + chlorine atom ([Cl]); 87.3
- C-O: methoxy radical (C[O]) + CC1CC[C](Cl)CN1; 89.0
- C-H: COC1(Cl)CC[C](C)NC1 + hydrogen atom ([H]); 92.5
- C-H: COC1(Cl)[CH]NC(C)CC1 + hydrogen atom ([H]); 94.4
- C-H: [CH2]OC1(Cl)CCC(C)NC1 + hydrogen atom ([H]); 97.6
- N-H: COC1(Cl)CCC(C)[N]C1 + hydrogen atom ([H]); 97.8
- C-H: COC1(Cl)[CH]CC(C)NC1 + hydrogen atom ([H]); 98.6
- C-H: COC1(Cl)C[CH]C(C)NC1 + hydrogen atom ([H]); 100.1
- C-H: [CH2]C1CCC(Cl)(OC)CN1 + hydrogen atom ([H]); 102.3